Computed deprotonation enthalpies (isolated molecules, 298.15 K, from a machine-learned potential, ±0.5 kcal/mol)

CC(=O)C1CCCC(S(C)(=O)=O)C1

ion formed                       atom  deprotonation enthalpy (kcal/mol)
CC(=O)[C-]1CCCC(S(C)(=O)=O)C1    C     356.5
[CH2-]C(=O)C1CCCC(S(C)(=O)=O)C1  C     357.6
[CH2-]S(=O)(=O)C1CCCC(C(C)=O)C1  C     362.9
CC(=O)C1CCC[C-](S(C)(=O)=O)C1    C     364.4

Nc1ccc(CN=C=O)cc1

ion formed             atom  deprotonation enthalpy (kcal/mol)
[NH-]c1ccc(CN=C=O)cc1  N     359.5